Enthalpies of homolysis (calculated, isolated molecules, 298.15 K, some bonds left out, from a machine-learned potential, ±0.5 kcal/mol)

OB(O)N(O)c1nnn[nH]1

| bond | radicals formed | enthalpy of homolysis (kcal/mol) |
| --- | --- | --- |
| B-O | [OH] + O[B]N(O)c1nnn[nH]1 | 150.8 |
| O-H | [O]B(O)N(O)c1nnn[nH]1 + [H] | 113.8 |
| C-N | O[N]B(O)O + [c]1nnn[nH]1 | 108.0 |
| B-N | O[B]O + O[N]c1nnn[nH]1 | 106.2 |
| N-H | OB(O)N(O)C1=NN=N[N]1 + [H] | 97.0 |
| O-H | [O]N(B(O)O)c1nnn[nH]1 + [H] | 79.9 |
| N-O | OB(O)[N]c1nnn[nH]1 + [OH] | 62.2 |

COC1COC(S(C)(=O)=O)C1

| bond | radicals formed | enthalpy of homolysis (kcal/mol) |
| --- | --- | --- |
| C-H | [CH2]S(=O)(=O)C1CC(OC)CO1 + [H] | 104.8 |
| C-H | COC1[CH]C(S(C)(=O)=O)OC1 + [H] | 99.4 |
| C-H | CO[C]1COC(S(C)(=O)=O)C1 + [H] | 97.0 |
| C-H | COC1[CH]OC(S(C)(=O)=O)C1 + [H] | 97.0 |
| C-H | [CH2]OC1COC(S(C)(=O)=O)C1 + [H] | 95.9 |
| C-H | COC1CO[C](S(C)(=O)=O)C1 + [H] | 95.5 |
| C-O | C[O] + CS(=O)(=O)C1C[CH]CO1 | 85.5 |
| C-O | [CH3] + CS(=O)(=O)C1CC([O])CO1 | 84.4 |
| C-S | COC1COC([S](=O)=O)C1 + [CH3] | 71.0 |
| C-S | COC1C[CH]OC1 + C[S](=O)=O | 69.1 |

O=C(Nc1c2ccccc2cc2cnccc12)c1cccnc1

| bond | radicals formed | enthalpy of homolysis (kcal/mol) |
| --- | --- | --- |
| C-H | O=C(Nc1c2ccccc2[c]c2cnccc12)c1cccnc1 + [H] | 114.2 |
| C-H | O=C(Nc1c2ccccc2cc2cnccc12)c1c[c]cnc1 + [H] | 113.5 |
| C-H | O=C(Nc1c2ccc[c]c2cc2cnccc12)c1cccnc1 + [H] | 113.4 |
| C-H | O=C(Nc1c2cc[c]cc2cc2cnccc12)c1cccnc1 + [H] | 113.0 |
| C-H | O=C(Nc1c2c[c]ccc2cc2cnccc12)c1cccnc1 + [H] | 112.8 |
| C-H | O=C(Nc1c2[c]cncc2cc2ccccc12)c1cccnc1 + [H] | 112.4 |
| C-H | O=C(Nc1c2[c]cccc2cc2cnccc12)c1cccnc1 + [H] | 111.9 |
| C-H | O=C(Nc1c2ccccc2cc2cnccc12)c1[c]ccnc1 + [H] | 110.6 |
| C-H | O=C(Nc1c2c[c]ncc2cc2ccccc12)c1cccnc1 + [H] | 109.4 |
| C-N | [NH]C(=O)c1cccnc1 + [c]1c2ccccc2cc2cnccc12 | 107.8 |
| C-H | O=C(Nc1c2ccccc2cc2cnccc12)c1cc[c]nc1 + [H] | 107.7 |
| C-H | O=C(Nc1c2ccn[c]c2cc2ccccc12)c1cccnc1 + [H] | 105.8 |
| C-H | O=C(Nc1c2ccccc2cc2cnccc12)c1[c]nccc1 + [H] | 104.2 |
| C-C | O=[C]Nc1c2ccccc2cc2cnccc12 + [c]1cccnc1 | 101.5 |
| N-H | O=C([N]c1c2ccccc2cc2cnccc12)c1cccnc1 + [H] | 85.8 |
| C-N | O=[C]c1cccnc1 + [NH]c1c2ccccc2cc2cnccc12 | 72.5 |

NC(=O)c1nc(CO)cc(C(F)(F)F)n1

| bond | radicals formed | enthalpy of homolysis (kcal/mol) |
| --- | --- | --- |
| C-F | NC(=O)c1nc(CO)cc([C](F)F)n1 + [F] | 117.8 |
| N-H | [NH]C(=O)c1nc(CO)cc(C(F)(F)F)n1 + [H] | 116.7 |
| C-H | NC(=O)c1nc(CO)[c]c(C(F)(F)F)n1 + [H] | 116.3 |
| O-H | NC(=O)c1nc(C[O])cc(C(F)(F)F)n1 + [H] | 107.5 |
| C-N | [NH2] + O=[C]c1nc(CO)cc(C(F)(F)F)n1 | 103.7 |
| C-C | NC(=O)c1n[c]cc(CO)n1 + F[C](F)F | 103.1 |
| C-C | NC(=O)c1n[c]cc(C(F)(F)F)n1 + [CH2]O | 98.7 |
| C-C | N[C]=O + OCc1cc(C(F)(F)F)n[c]n1 | 97.9 |
| C-O | [CH2]c1cc(C(F)(F)F)nc(C(N)=O)n1 + [OH] | 85.8 |
| C-H | NC(=O)c1nc([CH]O)cc(C(F)(F)F)n1 + [H] | 77.2 |

CSC1CCCC(Cl)O1

| bond | radicals formed | enthalpy of homolysis (kcal/mol) |
| --- | --- | --- |
| C-H | CSC1[CH]CCC(Cl)O1 + [H] | 100.7 |
| C-H | CSC1C[CH]CC(Cl)O1 + [H] | 99.7 |
| C-H | CSC1CCC[C](Cl)O1 + [H] | 97.0 |
| C-H | [CH2]SC1CCCC(Cl)O1 + [H] | 95.1 |
| C-H | CS[C]1CCCC(Cl)O1 + [H] | 92.6 |
| C-Cl | CSC1CCC[CH]O1 + [Cl] | 85.0 |
| C-S | [CH3] + [S]C1CCCC(Cl)O1 | 75.1 |
| C-S | C[S] + ClC1CCC[CH]O1 | 72.3 |

CC(=O)c1cc(C(=O)O)nc(C(C)=O)n1

| bond | radicals formed | enthalpy of homolysis (kcal/mol) |
| --- | --- | --- |
| C-H | CC(=O)c1[c]c(C(=O)O)nc(C(C)=O)n1 + [H] | 119.2 |
| O-H | CC(=O)c1cc(C([O])=O)nc(C(C)=O)n1 + [H] | 112.9 |
| C-O | CC(=O)c1cc([C]=O)nc(C(C)=O)n1 + [OH] | 112.6 |
| C-C | CC(=O)c1c[c]nc(C(C)=O)n1 + O=[C]O | 99.6 |
| C-H | [CH2]C(=O)c1nc(C(C)=O)cc(C(=O)O)n1 + [H] | 95.4 |
| C-H | [CH2]C(=O)c1cc(C(=O)O)nc(C(C)=O)n1 + [H] | 95.4 |
| C-C | CC(=O)c1cc(C(=O)O)n[c]n1 + C[C]=O | 92.5 |
| C-C | C[C]=O + CC(=O)c1n[c]cc(C(=O)O)n1 | 92.3 |
| C-C | [CH3] + CC(=O)c1nc([C]=O)cc(C(=O)O)n1 | 89.5 |
| C-C | CC(=O)c1cc(C(=O)O)nc([C]=O)n1 + [CH3] | 88.1 |

O=C(O)N(C(=O)O)c1ccco1

| bond | radicals formed | enthalpy of homolysis (kcal/mol) |
| --- | --- | --- |
| C-H | O=C(O)N(C(=O)O)c1[c]cco1 + [H] | 121.0 |
| C-N | O=C(O)[N]C(=O)O + [c]1ccco1 | 120.6 |
| C-H | O=C(O)N(C(=O)O)c1c[c]co1 + [H] | 120.3 |
| C-H | O=C(O)N(C(=O)O)c1cc[c]o1 + [H] | 120.2 |
| C-O | O=[C]N(C(=O)O)c1ccco1 + [OH] | 111.5 |
| C-N | O=[C]O + O=C(O)[N]c1ccco1 | 75.0 |

[N-]=[N+]=CCC=CCF

| bond | radicals formed | enthalpy of homolysis (kcal/mol) |
| --- | --- | --- |
| C-H | [N-]=[N+]=CCC=[C]CF + [H] | 110.6 |
| C-H | [N-]=[N+]=CC[C]=CCF + [H] | 108.6 |
| C-C | [CH]=CCC=[N+]=[N-] + [CH2]F | 102.6 |
| C-F | [CH2]C=CCC=[N+]=[N-] + [F] | 97.5 |
| C-H | [N-]=[N+]=[C]CC=CCF + [H] | 96.2 |
| C-H | [N-]=[N+]=CCC=C[CH]F + [H] | 84.7 |
| C-C | [CH2]C=[N+]=[N-] + [CH]=CCF | 83.1 |
| C-H | [N-]=[N+]=C[CH]C=CCF + [H] | 74.0 |
| C-C | [CH]=[N+]=[N-] + [CH2]C=CCF | 71.3 |